Deprotonation enthalpies of NC(=O)C=C=CCF (computed, isolated molecules, 298.15 K, ±0.02 eV)

| ion formed | atom | deprotonation enthalpy (eV) |
| --- | --- | --- |
| [NH-]C(=O)C=C=CCF | N | 15.448 |